Bond strengths (calculated, gas phase, 298.15 K, some bonds left out, from a machine-learned potential, ±0.5 kcal/mol):

**CSCOC(=O)C(N)F**

| bond | radicals formed | bond dissociation enthalpy (kcal/mol) |
| --- | --- | --- |
| C-S | methyl radical ([CH3]) + NC(F)C(=O)OC[S] | 73.9 |
| C-S | C[S] + [CH2]OC(=O)C(N)F | 72.5 |
| C-O | [CH2]SC + NC(F)C([O])=O | 83.5 |
| C-O | CSC[O] + NC(F)[C]=O | 97.5 |
| C-C | CSCO[C]=O + N[CH]F | 89.5 |
| C-N | CSCOC(=O)[CH]F + amino radical ([NH2]) | 88.9 |
| C-F | CSCOC(=O)[CH]N + fluorine atom ([F]) | 98.1 |
| C-H | [CH2]SCOC(=O)C(N)F + hydrogen atom ([H]) | 95.9 |
| C-H | CS[CH]OC(=O)C(N)F + hydrogen atom ([H]) | 95.4 |
| C-H | CSCOC(=O)[C](N)F + hydrogen atom ([H]) | 88.8 |
| N-H | CSCOC(=O)C([NH])F + hydrogen atom ([H]) | 106.5 |

**CSCOC(=O)C(N)N**

| bond | radicals formed | bond dissociation enthalpy (kcal/mol) |
| --- | --- | --- |
| C-S | methyl radical ([CH3]) + NC(N)C(=O)OC[S] | 73.6 |
| C-S | C[S] + [CH2]OC(=O)C(N)N | 72.6 |
| C-O | CSC[O] + NC(N)[C]=O | 96.8 |
| C-C | CSCO[C]=O + N[CH]N | 85.4 |
| C-N | CSCOC(=O)[CH]N + amino radical ([NH2]) | 70.1 |
| C-H | [CH2]SCOC(=O)C(N)N + hydrogen atom ([H]) | 94.7 |
| C-H | CS[CH]OC(=O)C(N)N + hydrogen atom ([H]) | 95.1 |
| C-H | CSCOC(=O)[C](N)N + hydrogen atom ([H]) | 75.7 |
| N-H | CSCOC(=O)C([NH])N + hydrogen atom ([H]) | 103.1 |

**CSCOC(=O)C(N)N(C)C**

| bond | radicals formed | bond dissociation enthalpy (kcal/mol) |
| --- | --- | --- |
| C-S | methyl radical ([CH3]) + CN(C)C(N)C(=O)OC[S] | 72.7 |
| C-S | C[S] + [CH2]OC(=O)C(N)N(C)C | 71.8 |
| C-O | CSC[O] + CN(C)C(N)[C]=O | 96.1 |
| C-C | CSCO[C]=O + CN(C)[CH]N | 84.2 |
| C-N | CSCOC(=O)[CH]N(C)C + amino radical ([NH2]) | 70.3 |
| C-N | CSCOC(=O)[CH]N + C[N]C | 61.8 |
| C-N | C[N]C(N)C(=O)OCSC + methyl radical ([CH3]) | 79.5 |
| C-H | [CH2]SCOC(=O)C(N)N(C)C + hydrogen atom ([H]) | 94.6 |
| C-H | CS[CH]OC(=O)C(N)N(C)C + hydrogen atom ([H]) | 93.9 |
| C-H | CSCOC(=O)[C](N)N(C)C + hydrogen atom ([H]) | 79.2 |
| N-H | CSCOC(=O)C([NH])N(C)C + hydrogen atom ([H]) | 103.5 |
| C-H | [CH2]N(C)C(N)C(=O)OCSC + hydrogen atom ([H]) | 92.4 |